Heats of reaction (computed, gas phase, 298.15 K, machine-learned potential, ±3 kJ/mol)

{"reaction": "O=CCC(=O)CC=O + OO ⇌ O=CCC(=O)CC(=O)O + O", "reaction_enthalpy_kj_per_mol": -370.2}
{"reaction": "O=CCC(=O)CC=O + C#N ⇌ N#CC(O)(CC=O)CC=O", "reaction_enthalpy_kj_per_mol": -50.6}
{"reaction": "O=CCC(=O)CC=O + CO ⇌ COC(O)(CC=O)CC=O", "reaction_enthalpy_kj_per_mol": -49.7}
{"reaction": "O=CCC(=O)CC=O + O ⇌ O=CCC(O)(O)CC=O", "reaction_enthalpy_kj_per_mol": -38.4}
{"reaction": "O=CCC(=O)CCO ⇌ O=CCC(=O)CC=O + [H][H]", "reaction_enthalpy_kj_per_mol": 83.1}
{"reaction": "O=CCC(=O)CCO + NO ⇌ O=C(CC=NO)CCO + O", "reaction_enthalpy_kj_per_mol": -56.5}
{"reaction": "O=CCC(=O)CCO + [H][H] ⇌ O=C(CCO)CCO", "reaction_enthalpy_kj_per_mol": -78.3}
{"reaction": "O=CCC(=O)CCO + ClCl ⇌ O=CCC(=O)CC(O)Cl + Cl", "reaction_enthalpy_kj_per_mol": -138.0}
{"reaction": "O=CCC(=O)CCc1ccccc1 + CN ⇌ CN=C(CC=O)CCc1ccccc1 + O", "reaction_enthalpy_kj_per_mol": -0.8}
{"reaction": "O=CCC(=O)CCc1ccccc1 + ClCl ⇌ O=CCC(=O)CC(Cl)c1ccccc1 + Cl", "reaction_enthalpy_kj_per_mol": -120.0}
{"reaction": "O=CCC(=O)CCc1ccccc1 + O ⇌ O=C(CCc1ccccc1)CC(O)O", "reaction_enthalpy_kj_per_mol": -43.5}
{"reaction": "O=CCC(=O)CCc1ccccc1 + C#N ⇌ N#CC(O)(CC=O)CCc1ccccc1", "reaction_enthalpy_kj_per_mol": -53.9}
{"reaction": "O=CCC(=O)COS(=O)(=O)O + CN ⇌ CN=CCC(=O)COS(=O)(=O)O + O", "reaction_enthalpy_kj_per_mol": -44.1}
{"reaction": "O=CCC(=O)COS(=O)(=O)O + O ⇌ O=CCC(=O)CO + O=S(=O)(O)O", "reaction_enthalpy_kj_per_mol": 18.8}
{"reaction": "O=CCC(=O)COS(=O)(=O)O + [H][H] ⇌ O=C(CCO)COS(=O)(=O)O", "reaction_enthalpy_kj_per_mol": -85.3}
{"reaction": "O=CCC(=O)COS(=O)(=O)O + C ⇌ CC(=O)COS(=O)(=O)O + CC=O", "reaction_enthalpy_kj_per_mol": -4.3}
{"reaction": "O=CCC(=O)CS + O ⇌ O=CCC(O)(O)CS", "reaction_enthalpy_kj_per_mol": -38.8}
{"reaction": "O=CCC(=O)CS + CN ⇌ CN=CCC(=O)CS + O", "reaction_enthalpy_kj_per_mol": -26.2}
{"reaction": "O=CCC(=O)CS + CO ⇌ COC(O)CC(=O)CS", "reaction_enthalpy_kj_per_mol": -65.3}
{"reaction": "O=CCC(=O)CS + OO ⇌ O=C(O)CC(=O)CS + O", "reaction_enthalpy_kj_per_mol": -372.9}
{"reaction": "O=NOCC(=O)CF + CN ⇌ CN=C(CF)CON=O + O", "reaction_enthalpy_kj_per_mol": -3.1}
{"reaction": "O=NOCC(=O)CF + C ⇌ CC(=O)CF + CON=O", "reaction_enthalpy_kj_per_mol": 4.3}
{"reaction": "O=NOCC(=O)CF + ClCl ⇌ O=NOCC(=O)C(F)Cl + Cl", "reaction_enthalpy_kj_per_mol": -115.2}
{"reaction": "O=NOCC(=O)CF + NO ⇌ O=NOCC(CF)=NO + O", "reaction_enthalpy_kj_per_mol": -51.0}